## Isomers, computed (isolated molecules, 298.15 K)

### C16H20N2O4 (±4 kJ/mol)

isomer,relative enthalpy (kJ/mol)
O=C(O)c1nc(C(=O)C2CCC2)cnc1COC1CCCC1,97
CCc1cncc(CCO)c1[C@H](O)c1c[nH]cc1C(=O)OC,6
CC(=O)Oc1cc(CC(=O)[C@H]2CCNC2)cc2c1O[C@H](N)C2,0

### C12H22N2O2 (±1.1 kJ/mol)

isomer,relative enthalpy (kJ/mol)
CC[C@]1(/C=N/O)CCCO[C@H]2CCCN[C@H]21,4
CC[C@]1(/C=N\O)CCCO[C@H]2CCCN[C@H]21,14
CC[C@]1(/C=N/O)CCCO[C@H]2CCCN[C@@H]21,0
CC[C@]1(/C=N/O)CCCO[C@@H]2CCCN[C@@H]21,15

### C12H21NO2S (±1.1 kJ/mol)

isomer,relative enthalpy (kJ/mol)
O=C(O[C@H]1CCCNC1)[C@H]1CCCSCC1,1
O=C(O[C@H]1CCCNC1)[C@@H]1CCCSCC1,0

### C9H18O2 (±0.9 kJ/mol)

isomer,relative enthalpy (kJ/mol)
CC(C)(C)[C@H]1CCC[C@H]1OO,11
CC(C)(C)[C@H]1CCC[C@@H]1OO,0

### C9H13NOS (±0.9 kJ/mol)

isomer,relative enthalpy (kJ/mol)
C[S@](=O)C[C@H](N)c1ccccc1,2
C[S@](=O)C[C@@H](N)c1ccccc1,0

### C18H27N5S (±1.4 kJ/mol)

isomer,relative enthalpy (kJ/mol)
Cc1ccc(CCn2cc3c(n2)[C@H](N(C)[C@H](N)C(C)C)CS3)nc1,0
Cc1ccc(CCn2cc3c(n2)[C@H](N(C)[C@@H](N)C(C)C)CS3)nc1,12

### C6H10ClN2O2P (±0.9 kJ/mol)

isomer,relative enthalpy (kJ/mol)
CP(C)O/N=C(/Cl)[C@H]1CN1C=O,8
CP(C)O/N=C(\Cl)[C@H]1CN1C=O,0

### C13H18ClNO3 (±1.2 kJ/mol)

isomer,relative enthalpy (kJ/mol)
CCOc1ccc(/C=C\[C@]2(Cl)CCO[C@@H]2OC)[nH]1,8
CCOc1ccc(/C=C/[C@]2(Cl)CCO[C@@H]2OC)[nH]1,0
CCOc1ccc(/C=C/[C@]2(Cl)CCO[C@H]2OC)[nH]1,9
CCOc1ccc(/C=C\[C@]2(Cl)CCO[C@H]2OC)[nH]1,8